**Tautomers (computed, isolated molecules, 298.15 K, machine-learned potential, ±3 kJ/mol)**

tautomer A: tautomer B; ΔH (A to B) (kJ/mol); ΔG (A to B) (kJ/mol); B at equilibrium (%)
C=CC(S)OC(=O)Cc1ccc(OC)cc1: C=CC(S)OC(O)=Cc1ccc(OC)cc1; 97.8; 97.9; <1